**Conformers, computed (isolated molecules, atoms numbered as in the SMILES, hydrogens last, from a machine-learned potential, ±0.1 kcal/mol)**

**NS(=O)(=O)c1cc(OC(F)(F)F)c(C(=O)O)[nH]1**

conformer: shape | ΔE (kcal/mol)
- 1: H18-N1-S2-O3 -4°; N1-S2-C5-C6 -84°; C6-C7-O8-C9 -81°; C7-O8-C9-F10 -57°; C7-C13-C14-O15 -178° | 0.00
- 2: H18-N1-S2-O3 -179°; N1-S2-C5-C6 82°; C6-C7-O8-C9 -4°; C7-O8-C9-F10 -179°; C7-C13-C14-O15 180° | 0.21
- 3: H18-N1-S2-O3 -134°; N1-S2-C5-C6 -83°; C6-C7-O8-C9 12°; C7-O8-C9-F10 -64°; C7-C13-C14-O15 -179° | 0.29
- 4: H18-N1-S2-O3 47°; N1-S2-C5-C6 -79°; C6-C7-O8-C9 1°; C7-O8-C9-F10 60°; C7-C13-C14-O15 1° | 1.46
- 5: H18-N1-S2-O3 -3°; N1-S2-C5-C6 -82°; C6-C7-O8-C9 2°; C7-O8-C9-F10 179°; C7-C13-C14-O15 2° | 1.56

**C[Si](C)(C)C(=O)C(=O)c1ccc(C(F)(F)F)cc1**

- 1: C1-Si2-C5-O6 96°; Si2-C5-C7-O8 28°; C5-C7-C9-C10 10°; C11-C12-C13-F14 134° | 0.00
- 2: C1-Si2-C5-O6 95°; Si2-C5-C7-O8 28°; C5-C7-C9-C10 6°; C11-C12-C13-F14 -143° | 0.02
- 3: C1-Si2-C5-O6 100°; Si2-C5-C7-O8 21°; C5-C7-C9-C10 -167°; C11-C12-C13-F14 159° | 0.05
- 4: C1-Si2-C5-O6 22°; Si2-C5-C7-O8 -27°; C5-C7-C9-C10 170°; C11-C12-C13-F14 131° | 0.05

**N#CC[C@H](O)/C=C/c1ccc(C#N)cc1**

- 1: C2-C3-C4-O5 69°; C3-C4-O5-H19 -169°; C3-C4-C6-C7 -122°; C6-C7-C8-C9 -15° | 0.00
- 2: C2-C3-C4-O5 -58°; C3-C4-O5-H19 61°; C3-C4-C6-C7 -109°; C6-C7-C8-C9 12° | 0.28
- 3: C2-C3-C4-O5 64°; C3-C4-O5-H19 -68°; C3-C4-C6-C7 -120°; C6-C7-C8-C9 -9° | 0.28
- 4: C2-C3-C4-O5 61°; C3-C4-O5-H19 -72°; C3-C4-C6-C7 -1°; C6-C7-C8-C9 -162° | 0.49
- 5: C2-C3-C4-O5 -179°; C3-C4-O5-H19 77°; C3-C4-C6-C7 123°; C6-C7-C8-C9 10° | 0.62

**N#CC[C@H](O)/C=C\c1ccc(C#N)cc1**

- 1: C2-C3-C4-O5 62°; C3-C4-O5-H19 -72°; C3-C4-C6-C7 -144°; C6-C7-C8-C9 -37° | 0.00
- 2: C2-C3-C4-O5 -175°; C3-C4-O5-H19 -177°; C3-C4-C6-C7 -124°; C6-C7-C8-C9 -131° | 0.05
- 3: C2-C3-C4-O5 67°; C3-C4-O5-H19 -173°; C3-C4-C6-C7 -116°; C6-C7-C8-C9 -138° | 1.71
- 4: C2-C3-C4-O5 63°; C3-C4-O5-H19 -63°; C3-C4-C6-C7 -63°; C6-C7-C8-C9 131° | 2.60